# Electron affinities of radicals, calculated (gas phase, 298.15 K, ±0.4 kcal/mol)

radical	anion	electron affinity (kcal/mol)
COC(=O)[N]CN	COC(=O)[N-]CN	64.2
COC(=O)NC[NH]	COC(=O)NC[NH-]	32.4
CSc1cccc(C[CH]C=O)c1	CSc1cccc(C[CH-]C=O)c1	49.7